## Isomers of C16H10N2 (computed, gas phase, 298.15 K, machine-learned potential, ±3 kJ/mol)

{"isomer": "N#Cc1ccc(/C=C/c2cccc(C#N)c2)cc1", "enthalpy_above_the_lowest_of_these_kj_per_mol": 72}
{"isomer": "N#Cc1ccc(/C=C/c2ccc(C#N)cc2)cc1", "enthalpy_above_the_lowest_of_these_kj_per_mol": 70}
{"isomer": "N#C/C=C\\c1cccc(-c2ccc(C#N)cc2)c1", "enthalpy_above_the_lowest_of_these_kj_per_mol": 69}
{"isomer": "N#Cc1ccc2ccc(-c3ccccc3)cc2n1", "enthalpy_above_the_lowest_of_these_kj_per_mol": 0}